Electron affinities of radicals, computed (gas phase, 298.15 K, ±0.6 kcal/mol):

radical	anion	electron affinity (kcal/mol)
CNc1ccc(C[NH])cc1Cc1nccs1	CNc1ccc(C[NH-])cc1Cc1nccs1	21.5
CCCN=CCC[NH]	CCCN=CCC[NH-]	21.8
C[N]c1ccc(CN)cc1Cc1nccs1	C[N-]c1ccc(CN)cc1Cc1nccs1	45.3